Isomers, computed (isolated molecules, 298.15 K)

C11H15BrO3S (±1.1 kJ/mol):

{"isomer": "C#C[C@@]1(Br)C[C@@H]2[C@@H]1[C@@H](S(C)(=O)=O)OC[C@@H]2C", "enthalpy_above_the_lowest_of_these_kj_per_mol": 59}
{"isomer": "C#C[C@@]1(Br)C[C@@H]2[C@@H]1[C@H](S(C)(=O)=O)OC[C@H]2C", "enthalpy_above_the_lowest_of_these_kj_per_mol": 36}
{"isomer": "C#C[C@@]1(Br)C[C@H]2[C@@H]1[C@H](S(C)(=O)=O)OC[C@H]2C", "enthalpy_above_the_lowest_of_these_kj_per_mol": 7}
{"isomer": "C#C[C@@]1(Br)C[C@H]2[C@@H]1[C@H](S(C)(=O)=O)OC[C@@H]2C", "enthalpy_above_the_lowest_of_these_kj_per_mol": 0}

C12H22Si (±1 kJ/mol):

{"isomer": "CC(C)/C=C/C=C\\C=C/[Si](C)(C)C", "enthalpy_above_the_lowest_of_these_kj_per_mol": 14}
{"isomer": "CC(C)/C=C/C=C/C=C\\[Si](C)(C)C", "enthalpy_above_the_lowest_of_these_kj_per_mol": 7}
{"isomer": "CC(C)/C=C/C=C\\C=C\\[Si](C)(C)C", "enthalpy_above_the_lowest_of_these_kj_per_mol": 6}
{"isomer": "CC(C)/C=C/C=C/C=C/[Si](C)(C)C", "enthalpy_above_the_lowest_of_these_kj_per_mol": 0}

C11H16F3NO2 (±3 kJ/mol):

{"isomer": "N[C@@H]1C[C@@H]1C[C@H]1CO[C@]2(OC(F)(F)F)C[C@@H]2C1", "enthalpy_above_the_lowest_of_these_kj_per_mol": 302}
{"isomer": "COCc1cc(C(C)(C)C)c(OC(F)(F)F)[nH]1", "enthalpy_above_the_lowest_of_these_kj_per_mol": 173}
{"isomer": "O=C(C1CCCC1)[C@@]1(OC(F)(F)F)CCCN1", "enthalpy_above_the_lowest_of_these_kj_per_mol": 107}
{"isomer": "COC(=O)[C@@H]1CC[C@H]2N[C@@H](C(F)(F)F)C[C@@H]2C1", "enthalpy_above_the_lowest_of_these_kj_per_mol": 55}
{"isomer": "CC(=O)N[C@@H]1CC[C@H](C(F)(F)F)[C@@H](C(C)=O)C1", "enthalpy_above_the_lowest_of_these_kj_per_mol": 0}

C13H16O2 (±1 kJ/mol):

{"isomer": "CC(C)c1cccc(/C=C\\CC(=O)O)c1", "enthalpy_above_the_lowest_of_these_kj_per_mol": 5}
{"isomer": "CC(C)c1cccc(/C=C/CC(=O)O)c1", "enthalpy_above_the_lowest_of_these_kj_per_mol": 0}

C4H5ClO2 (±0.7 kJ/mol):

{"isomer": "COC(=O)/C=C\\Cl", "enthalpy_above_the_lowest_of_these_kj_per_mol": 13}
{"isomer": "COC(=O)/C=C/Cl", "enthalpy_above_the_lowest_of_these_kj_per_mol": 0}

C10H16O2 (±0.9 kJ/mol):

{"isomer": "CC(=O)[C@@H]1CCC[C@H](C=O)CC1", "enthalpy_above_the_lowest_of_these_kj_per_mol": 0}
{"isomer": "CC(=O)[C@@H]1CCC[C@@H](C=O)CC1", "enthalpy_above_the_lowest_of_these_kj_per_mol": 0}